# Isomers (calculated, isolated molecules, 298.15 K)

## C14H19N5O2S (±1.3 kJ/mol)

| isomer | relative enthalpy (kJ/mol) |
| --- | --- |
| O=C(O[C@@]12CCCN[C@@H]1CCc1ncnnc12)N1CCSC1 | 0 |
| O=C(O[C@@]12CCCN[C@H]1CCc1ncnnc12)N1CCSC1 | 3 |

## C6H10O3S (±1.9 kJ/mol)

| isomer | relative enthalpy (kJ/mol) |
| --- | --- |
| CCCSC(=O)CC(=O)O | 0 |
| CCC(=O)SCOC(C)=O | 35 |
| CCC(=S)OCCC(=O)O | 45 |
| COCSC(=O)CC(C)=O | 124 |
| COCC(=O)SCC(C)=O | 126 |
| COCCSC(=O)CC=O | 152 |

## C11H22Si (±0.9 kJ/mol)

| isomer | relative enthalpy (kJ/mol) |
| --- | --- |
| C=CC[C@@H]1CC[C@H]([Si](C)(C)C)C1 | 0 |
| C=CC[C@@H]1CC[C@@H]([Si](C)(C)C)C1 | 0 |

## C12H12FN5OS (±1.3 kJ/mol)

| isomer | relative enthalpy (kJ/mol) |
| --- | --- |
| C[C@@]1(N)CO[C@@H](C#N)[C@@](F)(Sc2cncc(C#N)n2)C1 | 0 |
| C[C@@]1(N)CO[C@H](C#N)[C@](F)(Sc2cncc(C#N)n2)C1 | 3 |
| C[C@@]1(N)CO[C@H](C#N)[C@@](F)(Sc2cncc(C#N)n2)C1 | 5 |
| C[C@@]1(N)CO[C@@H](C#N)[C@](F)(Sc2cncc(C#N)n2)C1 | 6 |

## C8H14F3NOS (±1 kJ/mol)

| isomer | relative enthalpy (kJ/mol) |
| --- | --- |
| CCO[C@@H]1C[C@@H](S)[C@H](C(F)(F)F)[C@H]1N | 0 |
| CCO[C@@H]1C[C@@H](S)[C@H](C(F)(F)F)[C@@H]1N | 7 |
| CCO[C@@H]1C[C@@H](S)[C@@H](C(F)(F)F)[C@@H]1N | 11 |
| CCO[C@@H]1C[C@@H](S)[C@@H](C(F)(F)F)[C@H]1N | 15 |

## C13H23N (±3 kJ/mol)

| isomer | relative enthalpy (kJ/mol) |
| --- | --- |
| C1CC[C@@]23CCCC[C@@H]2NCC[C@@H]3C1 | 0 |
| C1CC[C@@H]2C[C@@H]3CCN[C@@H]3C[C@H]2CC1 | 41 |
| C1C[C@@H]2CCNC[C@H]3CCC[C@@H]3[C@H]2C1 | 63 |
| C1CC[C@@H]2CCC[C@@]23CCN[C@H]3CC1 | 78 |